# Computed geometry (isolated molecules, Å, at the energy minimum)

34
C13H18O2S
C -0.1184 -2.0062 -0.1406
H -0.7169 -0.6889 -1.6933
H 2.8487 -2.6277 -1.8094
C 1.0185 2.2203 1.0956
H 2.9291 -0.1414 -1.7982
C -3.1686 1.8596 1.4629
H 1.5485 -0.7367 -2.7161
H -2.7736 0.5942 3.1496
H -1.0895 -2.5023 -0.0917
C -1.9858 1.2877 -0.5536
C -2.8834 2.1037 0.1228
H 0.8064 1.1079 -1.3969
C 2.1762 -2.0719 -1.1554
H 0.3991 -2.9114 -2.0247
H -1.7724 1.4783 -1.5990
O 3.1734 1.0844 0.2600
H -3.8685 2.4890 1.9938
C 1.9806 -0.6670 -1.7136
H 1.5854 2.5791 1.9526
H -0.0130 2.0252 1.3706
S 1.8344 0.7198 0.6335
H -3.3633 2.9228 -0.3942
H -1.1609 -0.8241 1.9557
C 0.8393 -2.7917 -1.0293
C -1.6508 -0.0181 1.4302
C 1.0051 0.1670 -0.8760
H 1.0902 2.9310 0.2771
C -2.5546 0.7939 2.1100
H 0.2867 -1.9686 0.8692
C -1.3489 0.2245 0.0909
C -0.3281 -0.5879 -0.6724
O 1.6365 -0.2374 1.6881
H 0.9829 -3.7930 -0.6225
H 2.6554 -2.0142 -0.1756

Structure: CS(=O)(=O)[C@H]1CCCC[C@H]1c1ccccc1

34
C13H18O2S
S -0.7814 1.0521 1.9278
H 1.6156 -1.7777 1.4185
C -0.8092 -1.6693 -0.9328
O -1.5148 2.2359 2.2825
H 0.7637 -4.0880 1.6254
C 1.8124 1.9086 -1.7649
H 2.1418 2.0977 -2.7873
C -0.7401 -3.8387 0.1145
C 0.7712 2.9332 -1.3400
H 1.6047 0.2880 0.4536
H -2.1239 -3.2875 -1.4325
C 0.2817 2.6618 0.0768
H 1.9951 -0.2440 -1.9273
H 1.1127 2.7726 0.7791
C 0.8100 -2.1169 0.7809
O 0.3809 0.6826 2.6887
H -2.7481 -0.0861 1.2951
H -1.1942 1.1485 -0.3844
C 1.2472 0.5006 -1.6506
C 0.7572 0.1889 -0.2297
C -1.9415 -0.2813 1.9964
C 0.2469 -1.2274 -0.1328
C -0.2764 1.2402 0.2053
H -1.2600 -0.9975 -1.6527
C -1.3022 -2.9627 -0.8095
C 0.3208 -3.4136 0.9061
H 1.1791 3.9428 -1.3928
H 0.4161 0.3873 -2.3528
H -0.4836 3.3766 0.3701
H -0.0767 2.8961 -2.0308
H -1.1241 -4.8440 0.2131
H -2.3195 -0.2489 3.0165
H -1.4544 -1.2286 1.7929
H 2.6930 1.9988 -1.1226

Structure: CS(=O)(=O)[C@H]1CCCC[C@@H]1c1ccccc1

31
C16H13NO
N 0.8727 0.4497 2.2973
C -1.5840 -0.1214 -1.8702
H 0.0916 1.1813 3.9623
C -3.1025 -0.9902 -3.5453
C 0.8932 0.0524 0.9892
H 4.0706 -0.1852 3.1051
C 0.8407 -0.7500 -1.6855
H 4.1464 -0.9269 0.7285
C -2.4485 0.9603 -1.6814
C -3.6243 1.0651 -2.4136
C 3.2352 -0.5434 1.1687
H 2.1517 -0.0433 5.0791
H 0.8172 -1.0374 -2.7274
H -3.3559 -1.7566 -4.2642
H 2.6447 1.5810 4.6050
C -0.2956 0.1551 0.2378
C 2.0072 -0.8583 -0.9746
H -2.1863 1.7331 -0.9718
C 2.0616 -0.4597 0.3802
O 0.6210 1.2889 4.7660
C -3.9558 0.0898 -3.3481
C 1.9747 0.3560 2.9978
C -1.9254 -1.0937 -2.8141
C 1.8923 0.8042 4.4359
H -1.1786 0.5272 0.7390
H 2.9031 -1.2411 -1.4456
C 3.1959 -0.1378 2.4713
H -4.2766 1.9132 -2.2603
H -4.8702 0.1718 -3.9181
C -0.3368 -0.2352 -1.0840
H -1.2792 -1.9489 -2.9589

Structure: OCc1ccc2ccc(-c3ccccc3)cc2n1